Enthalpies of isomers of C10H11F3N3O3PS3 (computed, gas phase, 298.15 K, ±1.4 kJ/mol):

isomer	ΔH relative to the lowest isomer listed (kJ/mol)
C#C[C@]1(S(N)(=O)=O)CNc2nsc(S[P@@](C)COC(F)(F)F)c21	0.0
C#C[C@]1(S(N)(=O)=O)CNc2nsc(S[P@](C)COC(F)(F)F)c21	0.8